**Electron affinities of radicals (computed, isolated molecules, 298.15 K, machine-learned potential, ±0.6 kcal/mol)**

| radical | anion | electron affinity (kcal/mol) |
| --- | --- | --- |
| [CH2]C(=O)NC1CCC(C(C)(C)C)C1=O | [CH2-]C(=O)NC1CCC(C(C)(C)C)C1=O | 39.1 |
| CC(=O)N[C]1CCC(C(C)(C)C)C1=O | CC(=O)N[C-]1CCC(C(C)(C)C)C1=O | 41.3 |
| CC(=O)NC1CC[C](C(C)(C)C)C1=O | CC(=O)NC1CC[C-](C(C)(C)C)C1=O | 49.5 |
| CC(=O)[N]C1CCC(C(C)(C)C)C1=O | CC(=O)[N-]C1CCC(C(C)(C)C)C1=O | 66.9 |
| O=C([N]CC(F)(F)F)c1ccccc1 | O=C([N-]CC(F)(F)F)c1ccccc1 | 79.6 |